Bonds broken and formed (computed, isolated molecules, 298.15 K, bond dissociation enthalpies in kJ/mol, ±2 kJ/mol)

C[SiH2]OC(F)(F)F + CCl -> COC(F)(F)F + C[SiH2]Cl; broken O-Si in C[SiH2]OC(F)(F)F 543.6, C-Cl in CCl 349.7; formed O-C in COC(F)(F)F 406.9, Si-Cl in C[SiH2]Cl 472.5; ΔH 893.3 - 879.4 = 13.9 kJ/mol